Conformers, calculated (isolated molecules, atoms numbered as in the SMILES, hydrogens last, machine-learned potential, ±0.1 kcal/mol)

O/N=C(/CB(O)O)Oc1ccccc1:

{"conformer": "1", "shape": "H15-O1-N2-C3 0°; N2-C3-C4-B5 2°; C3-C4-B5-O6 0°; C4-B5-O6-H18 -1°; C4-B5-O7-H19 180°; hydrogen bond O6-H···N2 1.89 Å", "energy_above_the_lowest_kcal_per_mol": 0.00}
{"conformer": "2", "shape": "H15-O1-N2-C3 -179°; N2-C3-C4-B5 -121°; C3-C4-B5-O6 -29°; C4-B5-O6-H18 1°; C4-B5-O7-H19 -4°", "energy_above_the_lowest_kcal_per_mol": 5.01}
{"conformer": "3", "shape": "H15-O1-N2-C3 178°; N2-C3-C4-B5 21°; C3-C4-B5-O6 -92°; C4-B5-O6-H18 7°; C4-B5-O7-H19 -178°", "energy_above_the_lowest_kcal_per_mol": 5.22}

O/N=C(\CB(O)O)Oc1ccccc1:

{"conformer": "1", "shape": "H15-O1-N2-C3 175°; N2-C3-C4-B5 75°; C3-C4-B5-O6 -51°; C4-B5-O6-H18 -2°; C4-B5-O7-H19 178°; hydrogen bond O6-H···O1 1.93 Å", "energy_above_the_lowest_kcal_per_mol": 0.00}
{"conformer": "2", "shape": "H15-O1-N2-C3 180°; N2-C3-C4-B5 -121°; C3-C4-B5-O6 150°; C4-B5-O6-H18 177°; C4-B5-O7-H19 0°", "energy_above_the_lowest_kcal_per_mol": 1.68}
{"conformer": "3", "shape": "H15-O1-N2-C3 176°; N2-C3-C4-B5 76°; C3-C4-B5-O6 -52°; C4-B5-O6-H18 -2°; C4-B5-O7-H19 -2°; hydrogen bond O6-H···O1 1.95 Å", "energy_above_the_lowest_kcal_per_mol": 2.47}

c1coc(-c2ccn[nH]2)c1:

{"conformer": "1", "shape": "O3-C4-C5-C6 -180°", "energy_above_the_lowest_kcal_per_mol": 0.00}
{"conformer": "2", "shape": "O3-C4-C5-C6 -1°", "energy_above_the_lowest_kcal_per_mol": 1.15}